Isomers (computed, isolated molecules, 298.15 K)

C12H17N3O5S2 (±0.9 kcal/mol)

| isomer | ΔH relative to the lowest isomer listed (kcal/mol) |
| --- | --- |
| O=S(=O)(c1cnco1)[C@@H]1C[C@@H](/N=N/[C@@H]2CCCOC2)OCS1 | 58.8 |
| C#C[C@@]1(SCc2ocnc2N)COC[C@]1(CCO)S(N)(=O)=O | 51.7 |
| CS[C@@H]1C[C@H]2COC[C@@H](C(=O)O)[C@@]2(S(=O)(=O)c2nc[nH]n2)C1 | 0.0 |

C11H12OS (±0.2 kcal/mol)

| isomer | ΔH relative to the lowest isomer listed (kcal/mol) |
| --- | --- |
| CO[C@H]1C=C[C@H](c2cccs2)C=C1 | 0.5 |
| CO[C@H]1C=C[C@@H](c2cccs2)C=C1 | 0.0 |

C5H9BrN2O3 (±0.5 kcal/mol)

| isomer | ΔH relative to the lowest isomer listed (kcal/mol) |
| --- | --- |
| O=[N+]([O-])CN[C@@H]1CCO[C@@H]1Br | 96.2 |
| CC(=O)N[C@@H](N)C(=O)OCBr | 13.4 |
| COC(=O)CNC(=O)[C@@H](N)Br | 11.1 |
| CC(=O)NCOC(=O)[C@@H](N)Br | 7.0 |
| CC(=O)NCOC(=O)NCBr | 0.0 |

C9H10O4 (±0.2 kcal/mol)

| isomer | ΔH relative to the lowest isomer listed (kcal/mol) |
| --- | --- |
| C#CC/C(O)=C\C(=O)CCC(=O)O | 8.1 |
| C#CC/C(O)=C/C(=O)CCC(=O)O | 0.0 |

C11H13NO4 (±0.7 kcal/mol)

| isomer | ΔH relative to the lowest isomer listed (kcal/mol) |
| --- | --- |
| CO[C@@H](CC=O)Cc1ccc([N+](=O)[O-])cc1 | 94.8 |
| CC(C)c1cccc(C(=O)OC[N+](=O)[O-])c1 | 69.3 |
| CC(=O)NCOc1cccc(OC(C)=O)c1 | 8.1 |
| CC(=O)Nc1cccc(OCOC(C)=O)c1 | 5.3 |
| CC(=O)Nc1cccc(C(=O)OCCO)c1 | 2.2 |
| Nc1ccc([C@@H](O)C(=O)CCC(=O)O)cc1 | 0.0 |

C10H8ClNO2 (±0.2 kcal/mol)

| isomer | ΔH relative to the lowest isomer listed (kcal/mol) |
| --- | --- |
| O=C(O)/N=C\C=C/c1ccc(Cl)cc1 | 5.0 |
| O=C(O)/N=C/C=C\c1ccc(Cl)cc1 | 3.1 |
| O=C(O)/N=C\C=C\c1ccc(Cl)cc1 | 1.7 |
| O=C(O)/N=C/C=C/c1ccc(Cl)cc1 | 0.0 |

C11H18N4OS2 (±0.8 kcal/mol)

| isomer | ΔH relative to the lowest isomer listed (kcal/mol) |
| --- | --- |
| CN(C)[C@@H]1CC[C@]2(Sc3cnon3)SCN[C@@H]2C1 | 27.9 |
| C(CSc1nnon1)C[C@@]12CCCS[C@@H]1CCN2 | 26.1 |
| CS[C@@H]1CC[C@H]2CSCO[C@]21N(C)c1cnn[nH]1 | 0.0 |

C11H10O2 (±0.2 kcal/mol)

| isomer | ΔH relative to the lowest isomer listed (kcal/mol) |
| --- | --- |
| C#CC[C@@H]1O[C@H]1Oc1ccccc1 | 0.2 |
| C#CC[C@@H]1O[C@@H]1Oc1ccccc1 | 0.0 |